**Isomers (computed, gas phase, 298.15 K)**

**C7H16N2O (±1.9 kJ/mol)**

{"isomer": "CNC(=O)NCC(C)(C)C", "enthalpy_above_the_lowest_of_these_kj_per_mol": 0}
{"isomer": "CCNC(=O)NCC(C)C", "enthalpy_above_the_lowest_of_these_kj_per_mol": 5}
{"isomer": "CC(C)(C)CN(C=O)CN", "enthalpy_above_the_lowest_of_these_kj_per_mol": 51}
{"isomer": "CC(C)CN(C=O)CCN", "enthalpy_above_the_lowest_of_these_kj_per_mol": 69}
{"isomer": "CCCN(C=O)CN(C)C", "enthalpy_above_the_lowest_of_these_kj_per_mol": 111}
{"isomer": "CC(C)(C)[C@@H](CCN)N=O", "enthalpy_above_the_lowest_of_these_kj_per_mol": 286}

**C6H7NO (±0.8 kJ/mol)**

{"isomer": "C#C/C=C\\CC(N)=O", "enthalpy_above_the_lowest_of_these_kj_per_mol": 0}
{"isomer": "C#C/C=C/CC(N)=O", "enthalpy_above_the_lowest_of_these_kj_per_mol": 5}

**C9H15BN4O3 (±3 kJ/mol)**

{"isomer": "C[C@@H](CO)[C@@H]1CNc2nnc(B(O)O)nc2C1", "enthalpy_above_the_lowest_of_these_kj_per_mol": 0}
{"isomer": "C=C[C@@]1(O)CNC[C@@H]1Cc1n[nH]nc1B(O)O", "enthalpy_above_the_lowest_of_these_kj_per_mol": 54}

**C10H11ClN2 (±2 kJ/mol)**

{"isomer": "CC(C)c1nc2ccc(Cl)cc2[nH]1", "enthalpy_above_the_lowest_of_these_kj_per_mol": 0}
{"isomer": "CC(C)c1ccc2nc(Cl)[nH]c2c1", "enthalpy_above_the_lowest_of_these_kj_per_mol": 20}
{"isomer": "CN(C)c1c[nH]c2cc(Cl)ccc12", "enthalpy_above_the_lowest_of_these_kj_per_mol": 98}
{"isomer": "CN(C)c1cccc2cc(Cl)[nH]c12", "enthalpy_above_the_lowest_of_these_kj_per_mol": 101}
{"isomer": "CN(C)c1ccc2c(Cl)c[nH]c2c1", "enthalpy_above_the_lowest_of_these_kj_per_mol": 102}

**C15H16N2O (±1.2 kJ/mol)**

{"isomer": "C/N=C(/Cc1ccc(N)cc1)Oc1ccccc1", "enthalpy_above_the_lowest_of_these_kj_per_mol": 0}
{"isomer": "C/N=C(\\Cc1ccc(N)cc1)Oc1ccccc1", "enthalpy_above_the_lowest_of_these_kj_per_mol": 4}

**C14H21N7OS (±1.4 kJ/mol)**

{"isomer": "C[C@@](O)([C@H]1c2nnsc2N[C@@H]2CC[C@@H](NN)C[C@@H]21)n1ccnc1", "enthalpy_above_the_lowest_of_these_kj_per_mol": 0}
{"isomer": "C[C@@](O)([C@H]1c2nnsc2N[C@@H]2CC[C@@H](NN)C[C@H]21)n1ccnc1", "enthalpy_above_the_lowest_of_these_kj_per_mol": 14}
{"isomer": "C[C@@](O)([C@@H]1c2nnsc2N[C@H]2CC[C@H](NN)C[C@@H]21)n1ccnc1", "enthalpy_above_the_lowest_of_these_kj_per_mol": 16}
{"isomer": "C[C@@](O)([C@@H]1c2nnsc2N[C@@H]2CC[C@H](NN)C[C@H]12)n1ccnc1", "enthalpy_above_the_lowest_of_these_kj_per_mol": 17}

**C4H7NOS (±0.7 kJ/mol)**

{"isomer": "NC(=O)C/C=C\\S", "enthalpy_above_the_lowest_of_these_kj_per_mol": 0}
{"isomer": "NC(=O)C/C=C/S", "enthalpy_above_the_lowest_of_these_kj_per_mol": 3}

**C11H18O2 (±1 kJ/mol)**

{"isomer": "C=C[C@@H](COC)C[C@@H](C=C)[C@H]1CO1", "enthalpy_above_the_lowest_of_these_kj_per_mol": 0}
{"isomer": "C=C[C@@H](COC)C[C@H](C=C)[C@@H]1CO1", "enthalpy_above_the_lowest_of_these_kj_per_mol": 5}
{"isomer": "C=C[C@@H](COC)C[C@H](C=C)[C@H]1CO1", "enthalpy_above_the_lowest_of_these_kj_per_mol": 6}
{"isomer": "C=C[C@@H](COC)C[C@@H](C=C)[C@@H]1CO1", "enthalpy_above_the_lowest_of_these_kj_per_mol": 6}